## Conformers of C/N=C(/CBr)OC, computed (isolated molecules, atoms numbered as in the SMILES, hydrogens last, from a machine-learned potential, ±0.1 kcal/mol)

conformer: shape | energy above the lowest (kcal/mol)
1: N2-C3-C4-Br5 106°; N2-C3-O6-C7 166° | 0.00
2: N2-C3-C4-Br5 114°; N2-C3-O6-C7 -55° | 2.43